# Calculated electron affinities of radicals (gas phase, 298.15 K, from a machine-learned potential, ±3 kJ/mol)

| radical | anion | electron affinity (kJ/mol) |
| --- | --- | --- |
| [CH2]C(=O)Nc1cnc(COc2ccccc2)o1 | [CH2-]C(=O)Nc1cnc(COc2ccccc2)o1 | 214.0 |
| [CH2]C(=O)Nc1cnc(C(=O)c2cccc3[nH]cnc23)cc1F | [CH2-]C(=O)Nc1cnc(C(=O)c2cccc3[nH]cnc23)cc1F | 226.7 |
| [CH2]C(=O)Nc1cnc(OC2CCCCN2)nn1 | [CH2-]C(=O)Nc1cnc(OC2CCCCN2)nn1 | 227.8 |
| [CH2]C(=O)Nc1cnc(C#N)cc1C | [CH2-]C(=O)Nc1cnc(C#N)cc1C | 244.7 |
| CC(=O)[N]c1cnc(COc2ccccc2)o1 | CC(=O)[N-]c1cnc(COc2ccccc2)o1 | 278.7 |
| CC(=O)[N]c1cnc(C(=O)c2cccc3[nH]cnc23)cc1F | CC(=O)[N-]c1cnc(C(=O)c2cccc3[nH]cnc23)cc1F | 308.0 |
| CC(=O)[N]c1cnc(OC2CCCCN2)nn1 | CC(=O)[N-]c1cnc(OC2CCCCN2)nn1 | 319.8 |
| CC(=O)[N]c1cnc(C#N)cc1C | CC(=O)[N-]c1cnc(C#N)cc1C | 327.5 |
| CC(=O)Nc1cnc(C(=O)c2cccc3c2N=C[N]3)cc1F | CC(=O)Nc1cnc(C(=O)c2cccc3[n-]cnc23)cc1F | 344.9 |